# Geometry (calculated, isolated molecules, Å, at the energy minimum)

10
C2H5BBrF
H -0.8921 0.6007 -1.4654
F 1.5566 -1.0399 0.5267
B -0.2708 0.2750 -0.5050
H 0.1246 0.7772 1.6841
Br -1.9040 -0.5718 1.0855
C 0.9034 -0.7481 -0.6752
C -0.5872 0.9028 0.8785
H -1.1554 1.8211 0.9425
H 1.6477 -0.3247 -1.3582
H 0.5771 -1.6925 -1.1134
SMILES: FCBCBr

37
C11H18ClN5O2
C -2.8217 -2.8484 0.1450
C 0.2811 -0.7493 -0.7683
H 3.3922 -1.1199 -1.7987
C 0.9755 0.8298 1.0837
H 0.9228 2.8394 1.7798
H 0.2146 0.6115 1.8271
N 1.4995 2.1559 1.3266
H 1.7811 0.1090 1.2150
H -1.7816 0.2789 1.1378
N -0.6842 -2.8473 -1.3512
H -3.0974 -1.1968 -2.0209
C 1.4585 -1.2759 -1.3480
H -3.0370 -3.3478 -0.7935
N 1.4886 -2.4755 -1.9534
H 4.0555 3.8754 1.7088
C 3.1479 3.9310 1.1117
C 2.6907 2.5296 0.8135
O -0.8017 1.4596 -0.3609
H 1.1132 1.1583 -1.0047
Cl -1.1490 -1.5501 2.4788
C -3.0809 -0.6986 -1.0524
H -2.1822 -3.5009 0.7333
H 3.3958 4.4222 0.1744
C -0.7832 -1.6508 -0.7287
N 2.6298 -0.6002 -1.4006
H -4.0989 -0.6853 -0.6611
H 2.4033 4.5164 1.6458
C 0.3953 0.6959 -0.3218
H -3.7552 -2.6908 0.6882
H -2.7517 0.3280 -1.1838
O 3.3751 1.7568 0.1493
C -2.1699 -1.4797 -0.0925
H -0.9791 1.6863 -1.2757
H 2.8594 0.1804 -0.7978
C -2.1514 -0.7328 1.2367
H -3.1609 -0.7035 1.6389
N 0.4060 -3.2108 -1.9805
SMILES: CC(=O)NC[C@H](O)c1c(N)nnnc1C(C)(C)CCl

25
C6H10F3NO3S2
O -2.4364 -1.1678 -3.5019
H -0.3188 0.4587 2.0896
H -1.6058 -2.3590 -1.1507
O 1.2812 -0.0844 -0.7084
C 0.3852 -0.0925 0.1150
F 1.0152 -0.9606 3.7391
H -0.1550 -1.5878 -1.8512
F 1.7263 -1.8644 1.9203
F 3.1300 -1.0228 3.3241
H -1.0047 1.5323 -1.7606
O -3.2765 -0.0517 -1.4405
C 0.4932 0.7054 1.4051
H -1.5334 -0.6311 0.5920
H -0.3598 0.7180 -3.2268
H -1.9036 1.6217 -3.3011
H 1.2227 2.5018 0.0871
N -0.7767 -0.7746 -0.0548
C -1.0747 -1.4197 -1.2977
C -1.2523 1.0095 -2.6810
S -2.1899 -0.4340 -2.2977
H 2.6348 0.5510 1.3382
C 1.9320 -0.8470 2.7652
C 1.8409 0.4920 2.0807
S 0.2221 2.4526 0.9769
H 2.0040 1.2544 2.8389
SMILES: CS(=O)(=O)CNC(=O)[C@H](S)CC(F)(F)F

19
C8H9NO
H -1.0033 0.5062 2.3271
C -1.4011 -0.5098 0.3930
N 2.0747 0.9667 -1.4959
C -1.7089 -0.1371 1.8234
H -2.0280 -2.3138 1.5257
C 0.9477 0.8201 -2.3034
H 3.0641 0.8389 0.3252
C 2.1185 0.6724 -0.1672
C -0.1858 0.0109 -0.2687
C -0.2087 0.3137 -1.5982
H 1.0853 -0.0259 1.5274
H -1.1033 0.1834 -2.1895
H -0.2883 -1.8410 1.7777
O 1.0009 1.1098 -3.4896
C 1.0252 0.1993 0.4746
C -1.2844 -1.5330 1.4974
H -2.7435 0.0368 2.0740
H 2.8915 1.3170 -1.9693
H -2.2526 -0.6147 -0.2639
SMILES: O=c1cc(C2CC2)cc[nH]1

25
C9H10N2O4
O 1.7521 2.9036 -0.7082
N 3.2558 0.1117 -1.8386
C -1.5159 0.4389 1.0157
H 0.8041 0.0092 -2.8427
C -0.0070 0.1247 -0.8553
H 3.7537 -1.4061 -2.7597
H -3.7433 -0.1932 2.5413
O 2.9077 -0.9687 -2.6324
C 0.8225 0.6830 -1.9895
H -3.4209 -1.3671 3.8358
C -0.7662 0.9536 -0.0421
C 0.0019 -1.2484 -0.5902
H -2.0983 1.1113 1.6258
H -2.3413 0.0271 3.6182
H 0.5931 -1.9076 -1.2128
N 2.5830 2.0032 -0.7202
H 0.4415 1.6531 -2.2972
C 2.2480 0.8410 -1.5796
C -0.7347 -1.7734 0.4550
C -2.9641 -0.7078 3.1060
O -2.1875 -1.5383 2.2644
O 3.6254 1.9933 -0.0981
H -0.7728 2.0197 -0.2244
H -0.7380 -2.8333 0.6639
C -1.4987 -0.9294 1.2649
SMILES: COc1ccc(C/C(=N\O)[N+](=O)[O-])cc1

13
C4H5N3O
C 1.1319 -1.6135 -0.1385
H 0.6252 2.9980 0.3680
C 0.9819 -0.2286 -0.1121
C -0.2975 0.2458 0.0757
H -1.4973 1.8183 -0.2548
O 0.3606 2.4395 -0.3671
H -2.3412 -0.4164 0.3629
N -0.6235 1.5979 0.2046
H 1.8199 0.4356 -0.2456
N 0.1412 -2.4878 0.0012
N -1.0983 -2.0194 0.1775
H 2.1077 -2.0551 -0.2856
C -1.3105 -0.7142 0.2138
SMILES: ONc1ccnnc1